## Computed enthalpies of isomers (gas phase, 298.15 K)

### C8H12F3NO2 (±1 kJ/mol)

isomer: ΔH relative to the lowest isomer listed (kJ/mol)
COC(=O)[C@H]1CCC[C@@H](C(F)(F)F)N1: 1.9
COC(=O)[C@H]1CCC[C@H](C(F)(F)F)N1: 0.0

### C16H20N4O3 (±4 kJ/mol)

O/N=C/[C@H]1CC[C@H](Oc2nnc[nH]2)[C@@H]([C@@H](O)c2ccccc2)C1: 250.4
CN[C@H]1CC[C@H](C#N)c2c(/C(C)=N/OC(=O)OC)ccnc2C1: 230.6
O=C(Oc1cccc2onnc12)[C@H]1CC[C@H]2NCCCC[C@@H]2N1: 229.7
C[C@H](CCC(=O)c1ccnnc1)n1ccc(C(=O)O)c1N(C)C: 171.5
Nc1ncc2ccc(CCO)nc2c1C(=O)OC1CCNCC1: 0.0

### C16H14O (±1.1 kJ/mol)

O=Cc1cccc(/C=C\Cc2ccccc2)c1: 7.9
O=Cc1cccc(/C=C/Cc2ccccc2)c1: 0.0

### C10H17F3N2O (±1.1 kJ/mol)

CC(=O)N[C@H]1NC[C@H](C(F)(F)F)[C@@H]1C(C)C: 4.2
CC(=O)N[C@H]1NC[C@@H](C(F)(F)F)[C@H]1C(C)C: 1.9
CC(=O)N[C@H]1NC[C@H](C(F)(F)F)[C@H]1C(C)C: 0.0

### C11H23N4O2PS2 (±1.3 kJ/mol)

CP(C)[C@H]1CC[C@]23NC[C@H](CS(N)(=O)=O)[C@@H]2NN[C@H]3S1: 170.5
CP(C)[C@H]1CC[C@]23NC[C@H](CS(N)(=O)=O)[C@H]2NN[C@@H]3S1: 8.8
CP(C)[C@H]1CC[C@]23NC[C@@H](CS(N)(=O)=O)[C@H]2NN[C@@H]3S1: 3.2
CP(C)[C@H]1CC[C@]23NC[C@H](CS(N)(=O)=O)[C@H]2NN[C@H]3S1: 0.0

### C8H11F3O2 (±2 kJ/mol)

C=CO[C@H](/C=C/CCO)C(F)(F)F: 272.2
CC(=O)[C@H]1CCC[C@@H](C(F)(F)F)O1: 111.5
O=C(O)[C@H]1CCCC[C@@H]1C(F)(F)F: 0.0

### C11H13NO5 (±1.1 kJ/mol)

CC(=O)[C@H](O)[C@H](O)Cc1ccc([N+](=O)[O-])cc1: 7.5
CC(=O)[C@H](O)[C@@H](O)Cc1ccc([N+](=O)[O-])cc1: 0.0

### C12H17NO2 (±3 kJ/mol)

CC(C)(C)[C@H](COc1ccccc1)N=O: 306.4
CC(C)(C)CCc1ccc([N+](=O)[O-])cc1: 285.7
CCC/N=C(\COc1ccccc1)OC: 166.2
Cc1ccc([C@H](O)C(=O)CN(C)C)cc1: 115.9
CCO[C@H]1Cc2ccccc2N(CO)C1: 111.9
COCC(=O)N(C)CCc1ccccc1: 109.7
COc1cccc(NC(=O)CC(C)C)c1: 43.4
CC(C)[C@H](N)C(=O)OCc1ccccc1: 32.0
CC(C)CC(=O)Nc1cccc(CO)c1: 20.5
CC(=O)C[C@](N)(O)Cc1ccc(C)cc1: 15.2
Cc1ccc([C@H](NC(C)C)C(=O)O)cc1: 8.3
CC(C)(C)c1cccc(NCC(=O)O)c1: 0.0